# Conformers (calculated, gas phase, atoms numbered as in the SMILES, hydrogens last, ±0.1 kcal/mol)

## CC(=O)O/C=C/C=C\C=C\S(C)(=O)=O

| conformer | shape | relative energy (kcal/mol) |
| --- | --- | --- |
| 1 | C1-C2-O4-C5 -179°; C2-O4-C5-C6 -179°; C5-C6-C7-C8 180°; C7-C8-C9-C10 -178°; C9-C10-S11-C12 114° | 0.00 |
| 2 | C1-C2-O4-C5 179°; C2-O4-C5-C6 179°; C5-C6-C7-C8 180°; C7-C8-C9-C10 -180°; C9-C10-S11-C12 -112° | 0.00 |
| 3 | C1-C2-O4-C5 180°; C2-O4-C5-C6 178°; C5-C6-C7-C8 180°; C7-C8-C9-C10 -180°; C9-C10-S11-C12 113° | 0.01 |
| 4 | C1-C2-O4-C5 180°; C2-O4-C5-C6 -180°; C5-C6-C7-C8 -176°; C7-C8-C9-C10 38°; C9-C10-S11-C12 -114° | 3.08 |
| 5 | C1-C2-O4-C5 178°; C2-O4-C5-C6 177°; C5-C6-C7-C8 -177°; C7-C8-C9-C10 38°; C9-C10-S11-C12 111° | 3.55 |

## CC(=O)O/C=C/C=C/C=C\[N+](=O)[O-]

| conformer | shape | relative energy (kcal/mol) |
| --- | --- | --- |
| 1 | C1-C2-O4-C5 180°; C2-O4-C5-C6 179°; C5-C6-C7-C8 -180°; C7-C8-C9-C10 -179°; C9-C10-N11-O12 177° | 0.00 |
| 2 | C1-C2-O4-C5 -178°; C2-O4-C5-C6 -173°; C5-C6-C7-C8 27°; C7-C8-C9-C10 180°; C9-C10-N11-O12 -1° | 3.51 |
| 3 | C1-C2-O4-C5 -179°; C2-O4-C5-C6 10°; C5-C6-C7-C8 -179°; C7-C8-C9-C10 -178°; C9-C10-N11-O12 179° | 3.54 |
| 4 | C1-C2-O4-C5 -179°; C2-O4-C5-C6 -177°; C5-C6-C7-C8 -179°; C7-C8-C9-C10 15°; C9-C10-N11-O12 -1° | 6.10 |
| 5 | C1-C2-O4-C5 4°; C2-O4-C5-C6 -167°; C5-C6-C7-C8 -179°; C7-C8-C9-C10 -179°; C9-C10-N11-O12 -3° | 7.19 |

## CC(=O)O/C=C/C=C\C=C/[N+](=O)[O-]

| conformer | shape | relative energy (kcal/mol) |
| --- | --- | --- |
| 1 | C1-C2-O4-C5 180°; C2-O4-C5-C6 178°; C5-C6-C7-C8 179°; C7-C8-C9-C10 180°; C9-C10-N11-O12 179° | 0.00 |
| 2 | C1-C2-O4-C5 -178°; C2-O4-C5-C6 -1°; C5-C6-C7-C8 -180°; C7-C8-C9-C10 -180°; C9-C10-N11-O12 179° | 2.77 |
| 3 | C1-C2-O4-C5 178°; C2-O4-C5-C6 178°; C5-C6-C7-C8 39°; C7-C8-C9-C10 -168°; C9-C10-N11-O12 5° | 2.77 |

## CC(=O)O/C=C/C=C/C=C/[SiH3]

| conformer | shape | relative energy (kcal/mol) |
| --- | --- | --- |
| 1 | C1-C2-O4-C5 180°; C2-O4-C5-C6 -180°; C5-C6-C7-C8 180°; C7-C8-C9-C10 180° | 0.00 |
| 2 | C1-C2-O4-C5 -179°; C2-O4-C5-C6 -179°; C5-C6-C7-C8 -179°; C7-C8-C9-C10 24° | 3.10 |
| 3 | C1-C2-O4-C5 180°; C2-O4-C5-C6 176°; C5-C6-C7-C8 -31°; C7-C8-C9-C10 180° | 3.16 |
| 4 | C1-C2-O4-C5 -180°; C2-O4-C5-C6 2°; C5-C6-C7-C8 -180°; C7-C8-C9-C10 -180° | 3.29 |
| 5 | C1-C2-O4-C5 178°; C2-O4-C5-C6 -2°; C5-C6-C7-C8 33°; C7-C8-C9-C10 178° | 6.55 |

## CC(=O)O/C=C/C=C\C=C\[SiH3]

| conformer | shape | relative energy (kcal/mol) |
| --- | --- | --- |
| 1 | C1-C2-O4-C5 180°; C2-O4-C5-C6 -179°; C5-C6-C7-C8 -180°; C7-C8-C9-C10 180° | 0.00 |
| 2 | C1-C2-O4-C5 179°; C2-O4-C5-C6 -2°; C5-C6-C7-C8 -180°; C7-C8-C9-C10 -180° | 3.13 |
| 3 | C1-C2-O4-C5 -179°; C2-O4-C5-C6 -177°; C5-C6-C7-C8 -174°; C7-C8-C9-C10 40° | 3.22 |
| 4 | C1-C2-O4-C5 -179°; C2-O4-C5-C6 -178°; C5-C6-C7-C8 -39°; C7-C8-C9-C10 172° | 3.24 |

## CC(=O)O/C=C/C=C/C=C/c1ccccc1

| conformer | shape | relative energy (kcal/mol) |
| --- | --- | --- |
| 1 | C1-C2-O4-C5 179°; C2-O4-C5-C6 178°; C5-C6-C7-C8 179°; C7-C8-C9-C10 180°; C9-C10-C11-C12 175° | 0.00 |
| 2 | C1-C2-O4-C5 -178°; C2-O4-C5-C6 -178°; C5-C6-C7-C8 -28°; C7-C8-C9-C10 -180°; C9-C10-C11-C12 3° | 3.16 |
| 3 | C1-C2-O4-C5 -178°; C2-O4-C5-C6 -179°; C5-C6-C7-C8 -179°; C7-C8-C9-C10 27°; C9-C10-C11-C12 14° | 3.30 |
| 4 | C1-C2-O4-C5 -179°; C2-O4-C5-C6 3°; C5-C6-C7-C8 -179°; C7-C8-C9-C10 180°; C9-C10-C11-C12 2° | 3.32 |
| 5 | C1-C2-O4-C5 179°; C2-O4-C5-C6 -178°; C5-C6-C7-C8 33°; C7-C8-C9-C10 30°; C9-C10-C11-C12 -166° | 6.26 |